Molecules in contact (calculated, gas phase, best geometry found, against the relaxed molecules far apart, machine-learned potential, ±0.4 kJ/mol):

| pair | binding energy (kJ/mol) | closest contact |
| --- | --- | --- |
| [SiH3]C[SiH3] with FC(F)F | 9 | H···H 2.52 Å |
| C1CO1 with [SiH4] | 13 | H···H 2.51 Å |
| CSC with Cc1ccccc1 | 18 | H···H 2.69 Å |
| C1CO1 with C1CO1 | 20 | H···H 2.56 Å |
| [F-] with c1ccsc1 | 83 | F···H 1.51 Å |
| [SH-] with CC(N)=O | 94 | S···H 2.22 Å |